Electron affinities of radicals, computed (gas phase, 298.15 K, ±0.5 kcal/mol)

radical: anion | electron affinity (kcal/mol)
[NH]CC=CCON=O: [NH-]CC=CCON=O | 27.2
[NH]CCC=CCCl: [NH-]CCC=CCCl | 27.3
[NH]CCC=CCCN: [NH-]CCC=CCCN | 27.4
[NH]CCC=CCC=O: [NH-]CCC=CCC=O | 28.0
[NH]CC=CCO[N+](=O)[O-]: [NH-]CC=CCO[N+](=O)[O-] | 30.7
NC(=O)[CH]C=CCCO: NC(=O)[CH-]C=CCCO | 42.1
NCCC=C[CH]C=O: NCCC=C[CH-]C=O | 42.8
N#C[CH]C=CC[N+](=O)[O-]: N#C[CH-]C=CC[N+](=O)[O-] | 55.4
NC(=O)CC=CCC[O]: NC(=O)CC=CCC[O-] | 69.2
[NH]C(=O)CC=CCBr: [NH-]C(=O)CC=CCBr | 73.7
[NH]C(=O)CC=CCCO: [NH-]C(=O)CC=CCCO | 77.0